Conformers (computed, gas phase, atoms numbered as in the SMILES, hydrogens last, ±0.4 kJ/mol):

CC(=O)C[C@H](O)c1ccccc1

conformer: shape | ΔE (kJ/mol)
- 1: C1-C2-C4-C5 -170°; C2-C4-C5-O6 -61°; C4-C5-O6-H19 61°; C4-C5-C7-C8 93°; hydrogen bond O6-H···O3 2.04 Å | 0.00
- 2: C1-C2-C4-C5 117°; C2-C4-C5-O6 65°; C4-C5-O6-H19 -36°; C4-C5-C7-C8 -71°; hydrogen bond O6-H···O3 1.97 Å | 3.13
- 3: C1-C2-C4-C5 145°; C2-C4-C5-O6 64°; C4-C5-O6-H19 -49°; C4-C5-C7-C8 116°; hydrogen bond O6-H···O3 1.97 Å | 4.52
- 4: C1-C2-C4-C5 -158°; C2-C4-C5-O6 -168°; C4-C5-O6-H19 -175°; C4-C5-C7-C8 -101° | 7.49

C=CNNc1cc2c(c(/C=N/O)c1C)CC2

- 1: C1-C2-N3-N4 -19°; C2-N3-N4-C5 88°; N3-N4-C5-C6 15°; C8-C9-C10-N11 6°; C10-N11-O12-H24 -180° | 0.00
- 2: C1-C2-N3-N4 -17°; C2-N3-N4-C5 88°; N3-N4-C5-C6 -124°; C8-C9-C10-N11 -7°; C10-N11-O12-H24 180° | 7.98
- 3: C1-C2-N3-N4 -13°; C2-N3-N4-C5 158°; N3-N4-C5-C6 117°; C8-C9-C10-N11 4°; C10-N11-O12-H24 -180° | 8.98
- 4: C1-C2-N3-N4 14°; C2-N3-N4-C5 -153°; N3-N4-C5-C6 16°; C8-C9-C10-N11 6°; C10-N11-O12-H24 -180° | 9.08
- 5: C1-C2-N3-N4 -15°; C2-N3-N4-C5 153°; N3-N4-C5-C6 -17°; C8-C9-C10-N11 161°; C10-N11-O12-H24 179° | 12.00

C=CNNc1cc2c(c(/C=N\O)c1C)CC2

- 1: C1-C2-N3-N4 -18°; C2-N3-N4-C5 87°; N3-N4-C5-C6 18°; C8-C9-C10-N11 -124°; C10-N11-O12-H24 178° | 0.00
- 2: C1-C2-N3-N4 18°; C2-N3-N4-C5 -88°; N3-N4-C5-C6 -17°; C8-C9-C10-N11 -45°; C10-N11-O12-H24 -177° | 0.08
- 3: C1-C2-N3-N4 18°; C2-N3-N4-C5 -88°; N3-N4-C5-C6 -19°; C8-C9-C10-N11 -120°; C10-N11-O12-H24 178° | 2.05
- 4: C1-C2-N3-N4 14°; C2-N3-N4-C5 -153°; N3-N4-C5-C6 19°; C8-C9-C10-N11 -122°; C10-N11-O12-H24 177° | 9.04
- 5: C1-C2-N3-N4 -15°; C2-N3-N4-C5 152°; N3-N4-C5-C6 -18°; C8-C9-C10-N11 -45°; C10-N11-O12-H24 -177° | 9.30

O[C@]12CNCN[C@]13[C@@H](/C=N/c1cnno1)CO[C@H]3[C@@H]2OC(F)(F)F

- 1: H25-O1-C2-C3 -88°; C7-C8-C9-N10 83°; C9-N10-C11-C12 -179°; C18-C19-O20-C21 91°; C19-O20-C21-F22 63°; O1 on C2 equatorial; C19 on C2 axial; C8 on C7 equatorial; C18 on C7 axial | 0.00
- 2: H25-O1-C2-C3 -89°; C7-C8-C9-N10 83°; C9-N10-C11-C12 -47°; C18-C19-O20-C21 86°; C19-O20-C21-F22 -179°; O1 on C2 equatorial; C19 on C2 axial; C8 on C7 equatorial; C18 on C7 axial | 6.41
- 3: H25-O1-C2-C3 -93°; C7-C8-C9-N10 -133°; C9-N10-C11-C12 178°; C18-C19-O20-C21 157°; C19-O20-C21-F22 -64°; O1 on C2 equatorial; C19 on C2 axial; C8 on C7 equatorial; C18 on C7 axial; hydrogen bond O1-H···O20 2.28 Å | 6.69
- 4: H25-O1-C2-C3 -68°; C7-C8-C9-N10 -135°; C9-N10-C11-C12 177°; C18-C19-O20-C21 -175°; C19-O20-C21-F22 -174°; O1 on C2 equatorial; C19 on C2 axial; C8 on C7 equatorial; C18 on C7 axial | 7.38
- 5: H25-O1-C2-C3 34°; C7-C8-C9-N10 84°; C9-N10-C11-C12 -177°; C18-C19-O20-C21 167°; C19-O20-C21-F22 175°; O1 on C2 equatorial; C19 on C2 axial; C8 on C7 equatorial; C18 on C7 axial | 7.58

O[C@]12CNCN[C@]13[C@@H](/C=N/c1cnno1)CO[C@@H]3[C@H]2OC(F)(F)F

- 1: H25-O1-C2-C3 -50°; C7-C8-C9-N10 120°; C9-N10-C11-C12 -180°; C18-C19-O20-C21 -83°; C19-O20-C21-F22 58°; O1 on C2 axial; C19 on C2 axial; C8 on C7 equatorial; C18 on C7 axial | 0.00
- 2: H25-O1-C2-C3 47°; C7-C8-C9-N10 -104°; C9-N10-C11-C12 -179°; C18-C19-O20-C21 -84°; C19-O20-C21-F22 179° | 1.05
- 3: H25-O1-C2-C3 -50°; C7-C8-C9-N10 -16°; C9-N10-C11-C12 178°; C18-C19-O20-C21 -84°; C19-O20-C21-F22 57°; hydrogen bond N6-H···N10 2.08 Å | 4.63
- 4: H25-O1-C2-C3 -63°; C7-C8-C9-N10 -117°; C9-N10-C11-C12 44°; C18-C19-O20-C21 -165°; C19-O20-C21-F22 -53° | 10.01
- 5: H25-O1-C2-C3 37°; C7-C8-C9-N10 21°; C9-N10-C11-C12 -179°; C18-C19-O20-C21 -162°; C19-O20-C21-F22 -177°; hydrogen bond N6-H···N10 2.15 Å | 12.00

O[C@]12CNCN[C@]13[C@@H](OC[C@H]3/C=N/c1cnno1)[C@@H]2OC(F)(F)F

- 1: H25-O1-C2-C3 90°; C10-C11-C12-N13 -125°; C12-N13-C14-C15 -176°; C8-C19-O20-C21 172°; C19-O20-C21-F22 177°; O1 on C2 axial; C19 on C2 equatorial; C8 on C7 equatorial; C11 on C7 axial; hydrogen bond O1-H···N6 1.97 Å | 0.00
- 2: H25-O1-C2-C3 -114°; C10-C11-C12-N13 17°; C12-N13-C14-C15 -180°; C8-C19-O20-C21 166°; C19-O20-C21-F22 176°; O1 on C2 axial; C19 on C2 equatorial; C8 on C7 equatorial; C11 on C7 axial; hydrogen bond O1-H···O20 2.09 Å | 4.78
- 3: H25-O1-C2-C3 -79°; C10-C11-C12-N13 -120°; C12-N13-C14-C15 180°; C8-C19-O20-C21 180°; C19-O20-C21-F22 -57° | 6.17
- 4: H25-O1-C2-C3 -109°; C10-C11-C12-N13 16°; C12-N13-C14-C15 178°; C8-C19-O20-C21 78°; C19-O20-C21-F22 -59°; O1 on C2 axial; C19 on C2 equatorial; C8 on C7 equatorial; C11 on C7 axial; hydrogen bond O1-H···O20 2.06 Å | 6.59
- 5: H25-O1-C2-C3 -80°; C10-C11-C12-N13 -130°; C12-N13-C14-C15 41°; C8-C19-O20-C21 179°; C19-O20-C21-F22 63°; hydrogen bond N4-H···N13 2.30 Å | 11.74